**Calculated bond dissociation enthalpy by substituent (gas phase, 298.15 K, ±0.5 kcal/mol)**

{"substituent": "vinyl", "molecule": "C=CCN(C)C(=O)CC(C)(C)C", "product": "C=C[CH]N(C)C(=O)CC(C)(C)C + [H]", "bond_dissociation_enthalpy_kcal_per_mol": 79.7}
{"substituent": "ethynyl", "molecule": "C#CCN(C)C(=O)CC(C)(C)C", "product": "C#C[CH]N(C)C(=O)CC(C)(C)C + [H]", "bond_dissociation_enthalpy_kcal_per_mol": 81.8}
{"substituent": "formyl", "molecule": "CN(CC=O)C(=O)CC(C)(C)C", "product": "CN([CH]C=O)C(=O)CC(C)(C)C + [H]", "bond_dissociation_enthalpy_kcal_per_mol": 82.4}
{"substituent": "cyano", "molecule": "CN(CC#N)C(=O)CC(C)(C)C", "product": "CN([CH]C#N)C(=O)CC(C)(C)C + [H]", "bond_dissociation_enthalpy_kcal_per_mol": 83.8}
{"substituent": "acetyl", "molecule": "CC(=O)CN(C)C(=O)CC(C)(C)C", "product": "CC(=O)[CH]N(C)C(=O)CC(C)(C)C + [H]", "bond_dissociation_enthalpy_kcal_per_mol": 85.2}
{"substituent": "phenyl", "molecule": "CN(Cc1ccccc1)C(=O)CC(C)(C)C", "product": "CN([CH]c1ccccc1)C(=O)CC(C)(C)C + [H]", "bond_dissociation_enthalpy_kcal_per_mol": 85.5}
{"substituent": "carboxy", "molecule": "CN(CC(=O)O)C(=O)CC(C)(C)C", "product": "CN([CH]C(=O)O)C(=O)CC(C)(C)C + [H]", "bond_dissociation_enthalpy_kcal_per_mol": 87.3}
{"substituent": "methoxycarbonyl", "molecule": "COC(=O)CN(C)C(=O)CC(C)(C)C", "product": "COC(=O)[CH]N(C)C(=O)CC(C)(C)C + [H]", "bond_dissociation_enthalpy_kcal_per_mol": 87.8}
{"substituent": "dimethylamino", "molecule": "CN(C)CN(C)C(=O)CC(C)(C)C", "product": "CN(C)[CH]N(C)C(=O)CC(C)(C)C + [H]", "bond_dissociation_enthalpy_kcal_per_mol": 91.1}
{"substituent": "cyclopropyl", "molecule": "CN(CC1CC1)C(=O)CC(C)(C)C", "product": "CN([CH]C1CC1)C(=O)CC(C)(C)C + [H]", "bond_dissociation_enthalpy_kcal_per_mol": 91.5}
{"substituent": "H", "molecule": "CN(C)C(=O)CC(C)(C)C", "product": "[CH2]N(C)C(=O)CC(C)(C)C + [H]", "bond_dissociation_enthalpy_kcal_per_mol": 91.5}
{"substituent": "hydroxy", "molecule": "CN(CO)C(=O)CC(C)(C)C", "product": "CN([CH]O)C(=O)CC(C)(C)C + [H]", "bond_dissociation_enthalpy_kcal_per_mol": 92.4}
{"substituent": "methylthio", "molecule": "CSCN(C)C(=O)CC(C)(C)C", "product": "CS[CH]N(C)C(=O)CC(C)(C)C + [H]", "bond_dissociation_enthalpy_kcal_per_mol": 92.4}
{"substituent": "amino", "molecule": "CN(CN)C(=O)CC(C)(C)C", "product": "CN([CH]N)C(=O)CC(C)(C)C + [H]", "bond_dissociation_enthalpy_kcal_per_mol": 92.5}
{"substituent": "ethyl", "molecule": "CCCN(C)C(=O)CC(C)(C)C", "product": "CC[CH]N(C)C(=O)CC(C)(C)C + [H]", "bond_dissociation_enthalpy_kcal_per_mol": 93.2}
{"substituent": "methyl", "molecule": "CCN(C)C(=O)CC(C)(C)C", "product": "C[CH]N(C)C(=O)CC(C)(C)C + [H]", "bond_dissociation_enthalpy_kcal_per_mol": 93.3}
{"substituent": "mercapto", "molecule": "CN(CS)C(=O)CC(C)(C)C", "product": "CN([CH]S)C(=O)CC(C)(C)C + [H]", "bond_dissociation_enthalpy_kcal_per_mol": 93.6}
{"substituent": "carbamoyl", "molecule": "CN(CC(N)=O)C(=O)CC(C)(C)C", "product": "CN([CH]C(N)=O)C(=O)CC(C)(C)C + [H]", "bond_dissociation_enthalpy_kcal_per_mol": 93.6}
{"substituent": "isopropyl", "molecule": "CC(C)CN(C)C(=O)CC(C)(C)C", "product": "CC(C)[CH]N(C)C(=O)CC(C)(C)C + [H]", "bond_dissociation_enthalpy_kcal_per_mol": 93.6}
{"substituent": "aminomethyl", "molecule": "CN(CCN)C(=O)CC(C)(C)C", "product": "CN([CH]CN)C(=O)CC(C)(C)C + [H]", "bond_dissociation_enthalpy_kcal_per_mol": 94.0}
{"substituent": "2-hydroxyethyl", "molecule": "CN(CCCO)C(=O)CC(C)(C)C", "product": "CN([CH]CCO)C(=O)CC(C)(C)C + [H]", "bond_dissociation_enthalpy_kcal_per_mol": 94.1}
{"substituent": "trifluoromethyl", "molecule": "CN(CC(F)(F)F)C(=O)CC(C)(C)C", "product": "CN([CH]C(F)(F)F)C(=O)CC(C)(C)C + [H]", "bond_dissociation_enthalpy_kcal_per_mol": 94.5}
{"substituent": "nitro", "molecule": "CN(C[N+](=O)[O-])C(=O)CC(C)(C)C", "product": "CN([CH][N+](=O)[O-])C(=O)CC(C)(C)C + [H]", "bond_dissociation_enthalpy_kcal_per_mol": 94.6}
{"substituent": "benzyl", "molecule": "CN(CCc1ccccc1)C(=O)CC(C)(C)C", "product": "CN([CH]Cc1ccccc1)C(=O)CC(C)(C)C + [H]", "bond_dissociation_enthalpy_kcal_per_mol": 94.6}
{"substituent": "oxiranyl", "molecule": "CN(CC1CO1)C(=O)CC(C)(C)C", "product": "CN([CH]C1CO1)C(=O)CC(C)(C)C + [H]", "bond_dissociation_enthalpy_kcal_per_mol": 94.7}
{"substituent": "methoxy", "molecule": "COCN(C)C(=O)CC(C)(C)C", "product": "CO[CH]N(C)C(=O)CC(C)(C)C + [H]", "bond_dissociation_enthalpy_kcal_per_mol": 94.8}
{"substituent": "acetamido", "molecule": "CC(=O)NCN(C)C(=O)CC(C)(C)C", "product": "CC(=O)N[CH]N(C)C(=O)CC(C)(C)C + [H]", "bond_dissociation_enthalpy_kcal_per_mol": 95.7}
{"substituent": "chloro", "molecule": "CN(CCl)C(=O)CC(C)(C)C", "product": "CN([CH]Cl)C(=O)CC(C)(C)C + [H]", "bond_dissociation_enthalpy_kcal_per_mol": 95.7}
{"substituent": "tert-butyl", "molecule": "CN(CC(C)(C)C)C(=O)CC(C)(C)C", "product": "CN([CH]C(C)(C)C)C(=O)CC(C)(C)C + [H]", "bond_dissociation_enthalpy_kcal_per_mol": 96.4}
{"substituent": "methylsulfonyl", "molecule": "CN(CS(C)(=O)=O)C(=O)CC(C)(C)C", "product": "CN([CH]S(C)(=O)=O)C(=O)CC(C)(C)C + [H]", "bond_dissociation_enthalpy_kcal_per_mol": 96.6}
{"substituent": "bromo", "molecule": "CN(CBr)C(=O)CC(C)(C)C", "product": "CN([CH]Br)C(=O)CC(C)(C)C + [H]", "bond_dissociation_enthalpy_kcal_per_mol": 96.7}
{"substituent": "hydroxymethyl", "molecule": "CN(CCO)C(=O)CC(C)(C)C", "product": "CN([CH]CO)C(=O)CC(C)(C)C + [H]", "bond_dissociation_enthalpy_kcal_per_mol": 99.0}
{"substituent": "fluoro", "molecule": "CN(CF)C(=O)CC(C)(C)C", "product": "CN([CH]F)C(=O)CC(C)(C)C + [H]", "bond_dissociation_enthalpy_kcal_per_mol": 99.2}

{"substituent": "cyano", "molecule": "CC#CCC(=N)C#N", "product": "[CH2]C#CC + N#C[C]=N", "bond_dissociation_enthalpy_kcal_per_mol": 76.8}
{"substituent": "phenyl", "molecule": "CC#CCC(=N)c1ccccc1", "product": "[CH2]C#CC + N=[C]c1ccccc1", "bond_dissociation_enthalpy_kcal_per_mol": 77.4}
{"substituent": "isopropenyl", "molecule": "C=C(C)C(=N)CC#CC", "product": "C=C(C)[C]=N + [CH2]C#CC", "bond_dissociation_enthalpy_kcal_per_mol": 77.5}
{"substituent": "H", "molecule": "CC#CCC=N", "product": "[CH2]C#CC + [CH]=N", "bond_dissociation_enthalpy_kcal_per_mol": 77.9}
{"substituent": "methoxycarbonyl", "molecule": "CC#CCC(=N)C(=O)OC", "product": "[CH2]C#CC + COC(=O)[C]=N", "bond_dissociation_enthalpy_kcal_per_mol": 78.7}
{"substituent": "chloromethyl", "molecule": "CC#CCC(=N)CCl", "product": "[CH2]C#CC + N=[C]CCl", "bond_dissociation_enthalpy_kcal_per_mol": 79.7}
{"substituent": "hydroxy", "molecule": "CC#CCC(=N)O", "product": "[CH2]C#CC + N=[C]O", "bond_dissociation_enthalpy_kcal_per_mol": 84.3}
{"substituent": "nitro", "molecule": "CC#CCC(=N)[N+](=O)[O-]", "product": "[CH2]C#CC + N=[C][N+](=O)[O-]", "bond_dissociation_enthalpy_kcal_per_mol": 85.4}